Calculated enthalpies of homolysis (isolated molecules, 298.15 K, some bonds left out, ±0.5 kcal/mol)

Nc1ccc(C(N)CCO)cc1:

bond: radicals formed, enthalpy of homolysis (kcal/mol)
- C-C: N[CH]c1ccc(N)cc1 + [CH2]CO, 74.4
- C-N: Nc1ccc([CH]CCO)cc1 + [NH2], 75.1
- C-H: N[C](CCO)c1ccc(N)cc1 + [H], 82.1
- C-C: [CH2]C(N)c1ccc(N)cc1 + [CH2]O, 89.5
- N-H: [NH]c1ccc(C(N)CCO)cc1 + [H], 90.7
- C-H: Nc1ccc(C(N)C[CH]O)cc1 + [H], 93.1
- C-O: [CH2]CC(N)c1ccc(N)cc1 + [OH], 96.0
- C-C: Nc1cc[c]cc1 + N[CH]CCO, 98.0
- N-H: [NH]C(CCO)c1ccc(N)cc1 + [H], 100.5
- C-H: Nc1ccc(C(N)[CH]CO)cc1 + [H], 100.6
- C-N: [NH2] + NC(CCO)c1cc[c]cc1, 104.3
- O-H: Nc1ccc(C(N)CC[O])cc1 + [H], 107.2
- C-H: Nc1c[c]c(C(N)CCO)cc1 + [H], 111.9
- C-H: Nc1[c]cc(C(N)CCO)cc1 + [H], 113.2

COC(=O)OCC(=O)O:

- C-O: COC([O])=O + [CH2]C(=O)O, 82.9
- C-O: [CH3] + [O]C(=O)OCC(=O)O, 89.4
- C-C: [CH2]OC(=O)OC + O=[C]O, 89.9
- C-H: COC(=O)O[CH]C(=O)O + [H], 93.2
- C-H: [CH2]OC(=O)OCC(=O)O + [H], 100.2
- C-O: CO[C]=O + [O]CC(=O)O, 103.1
- C-O: C[O] + O=[C]OCC(=O)O, 104.0
- C-O: COC(=O)OC[C]=O + [OH], 109.3
- O-H: COC(=O)OCC([O])=O + [H], 111.5

CC(C)(C)COP(=O)(O)OP(=O)(O)O:

- C-C: [CH3] + C[C](C)COP(=O)(O)OP(=O)(O)O, 87.2
- C-C: C[C](C)C + [CH2]OP(=O)(O)OP(=O)(O)O, 92.5
- C-O: [CH2]C(C)(C)C + [O]P(=O)(O)OP(=O)(O)O, 99.7
- C-H: CC(C)(C)[CH]OP(=O)(O)OP(=O)(O)O + [H], 101.5
- C-H: [CH2]C(C)(C)COP(=O)(O)OP(=O)(O)O + [H], 102.9
- O-H: CC(C)(C)COP(=O)(O)OP([O])(=O)O + [H], 117.0
- O-P: CC(C)(C)C[O] + O=[P](O)OP(=O)(O)O, 117.1
- O-H: CC(C)(C)COP([O])(=O)OP(=O)(O)O + [H], 120.3
- O-P: CC(C)(C)COP([O])(=O)O + O=[P](O)O, 123.0
- O-P: CC(C)(C)CO[P](=O)O + [O]P(=O)(O)O, 123.7
- O-P: CC(C)(C)COP(=O)(O)O[P](=O)O + [OH], 125.6
- O-P: CC(C)(C)CO[P](=O)OP(=O)(O)O + [OH], 126.8

Cc1nnc(Cl)n1C:

- C-H: [CH2]n1c(C)nnc1Cl + [H], 95.4
- C-Cl: Cc1nn[c]n1C + [Cl], 99.8
- C-C: [CH3] + Cn1[c]nnc1Cl, 112.5

CN(C)C(=C=O)Cc1ccc(Cl)cc1:

- C-C: CN(C)[C]=C=O + [CH2]c1ccc(Cl)cc1, 60.2
- C-N: [CH3] + C[N]C(=C=O)Cc1ccc(Cl)cc1, 62.0
- C-N: C[N]C + O=C=[C]Cc1ccc(Cl)cc1, 77.1
- C-H: CN(C)C(=C=O)[CH]c1ccc(Cl)cc1 + [H], 80.2
- C-C: [CH2]C(=C=O)N(C)C + Clc1cc[c]cc1, 83.8
- C-H: [CH2]N(C)C(=C=O)Cc1ccc(Cl)cc1 + [H], 93.5
- C-Cl: CN(C)C(=C=O)Cc1cc[c]cc1 + [Cl], 97.1
- C-H: CN(C)C(=C=O)Cc1[c]cc(Cl)cc1 + [H], 112.8
- C-H: CN(C)C(=C=O)Cc1c[c]c(Cl)cc1 + [H], 114.2

[SiH3]C(Br)CBr:

- C-Br: [SiH3][CH]CBr + [Br], 65.2
- C-Br: [CH2]C([SiH3])Br + [Br], 67.2
- C-Si: [SiH3] + Br[CH]CBr, 81.3
- C-C: [SiH3][CH]Br + [CH2]Br, 84.3
- Si-H: [SiH2]C(Br)CBr + [H], 91.7
- C-H: [SiH3][C](Br)CBr + [H], 92.3
- C-H: [SiH3]C(Br)[CH]Br + [H], 95.5